Bond dissociation enthalpies of Sc1cc(Cl)n[nH]1, computed (gas phase, 298.15 K, from a machine-learned potential, ±0.4 kcal/mol)

bond: radicals formed | bond dissociation enthalpy (kcal/mol)
- C-S: sulfanyl radical, [SH] + Clc1c[c][nH]n1 | 94.1
- C-Cl: Sc1c[c]n[nH]1 + chlorine atom, [Cl] | 99.3
- S-H: [S]c1cc(Cl)n[nH]1 + hydrogen atom, [H] | 76.7
- C-H: Sc1[c]c(Cl)n[nH]1 + hydrogen atom, [H] | 122.5
- N-H: SC1=CC(Cl)=N[N]1 + hydrogen atom, [H] | 97.1